Computed conformers (isolated molecules, atoms numbered as in the SMILES, hydrogens last, ±0.004 eV):

**CN(C)C[P@@H]CN**

conformer: shape | relative energy (eV)
1: C1-N2-C4-P5 -166°; N2-C4-P5-C6 74°; C4-P5-C6-N7 -78°; P5-C6-N7-H19 -66° | 0.000
2: C1-N2-C4-P5 -169°; N2-C4-P5-C6 74°; C4-P5-C6-N7 -78°; P5-C6-N7-H19 61° | 0.027
3: C1-N2-C4-P5 73°; N2-C4-P5-C6 82°; C4-P5-C6-N7 179°; P5-C6-N7-H19 60° | 0.076
4: C1-N2-C4-P5 -65°; N2-C4-P5-C6 168°; C4-P5-C6-N7 -80°; P5-C6-N7-H19 177° | 0.077
5: C1-N2-C4-P5 66°; N2-C4-P5-C6 101°; C4-P5-C6-N7 166°; P5-C6-N7-H19 57° | 0.100

**CN(C)C[P@@H]CO**

1: C1-N2-C4-P5 -77°; N2-C4-P5-C6 -49°; C4-P5-C6-O7 55°; P5-C6-O7-H19 -45°; hydrogen bond O7-H···N2 1.91 Å | 0.000
2: C1-N2-C4-P5 -166°; N2-C4-P5-C6 68°; C4-P5-C6-O7 -71°; P5-C6-O7-H19 49°; hydrogen bond O7-H···N2 1.99 Å | 0.079
3: C1-N2-C4-P5 64°; N2-C4-P5-C6 47°; C4-P5-C6-O7 31°; P5-C6-O7-H19 -65°; hydrogen bond O7-H···N2 2.10 Å | 0.109
4: C1-N2-C4-P5 -159°; N2-C4-P5-C6 81°; C4-P5-C6-O7 50°; P5-C6-O7-H19 62° | 0.164

**CN(C)C[P@@H]c1ccc([N+](=O)[O-])cc1**

1: C1-N2-C4-P5 73°; N2-C4-P5-C6 85°; C4-P5-C6-C7 -49°; C8-C9-N10-O11 0° | 0.000
2: C1-N2-C4-P5 -74°; N2-C4-P5-C6 -176°; C4-P5-C6-C7 90°; C8-C9-N10-O11 0° | 0.052
3: C1-N2-C4-P5 -65°; N2-C4-P5-C6 176°; C4-P5-C6-C7 97°; C8-C9-N10-O11 -179° | 0.056
4: C1-N2-C4-P5 66°; N2-C4-P5-C6 97°; C4-P5-C6-C7 63°; C8-C9-N10-O11 -179° | 0.063

**CN(C)[P@@H]CBr**

1: C1-N2-P4-C5 -43°; N2-P4-C5-Br6 -70° | 0.000
2: C1-N2-P4-C5 -49°; N2-P4-C5-Br6 165° | 0.036
3: C1-N2-P4-C5 146°; N2-P4-C5-Br6 164° | 0.044
4: C1-N2-P4-C5 -79°; N2-P4-C5-Br6 57° | 0.065
5: C1-N2-P4-C5 148°; N2-P4-C5-Br6 -75° | 0.065